**Isomers, calculated (gas phase, 298.15 K)**

**C11H8ClF3O2 (±0.7 kcal/mol)**

{"isomer": "O=C(/C=C/c1ccc(Cl)cc1)OCC(F)(F)F", "enthalpy_above_the_lowest_of_these_kcal_per_mol": 0.0}
{"isomer": "O=C[C@@H](/C=C\\OC(F)(F)F)c1ccc(Cl)cc1", "enthalpy_above_the_lowest_of_these_kcal_per_mol": 18.9}
{"isomer": "O=C(/C=C/C(F)(F)F)OCc1ccc(Cl)cc1", "enthalpy_above_the_lowest_of_these_kcal_per_mol": 4.4}
{"isomer": "O=C(Cc1ccc(Cl)cc1)C(=O)CC(F)(F)F", "enthalpy_above_the_lowest_of_these_kcal_per_mol": 2.2}

**C9H19BFO3P (±0.2 kcal/mol)**

{"isomer": "C[P@@](CB(O)O)[C@@H]1CCC[C@](O)(F)CC1", "enthalpy_above_the_lowest_of_these_kcal_per_mol": 1.8}
{"isomer": "C[P@@](CB(O)O)[C@H]1CCC[C@@](O)(F)CC1", "enthalpy_above_the_lowest_of_these_kcal_per_mol": 1.1}
{"isomer": "C[P@@](CB(O)O)[C@H]1CCC[C@](O)(F)CC1", "enthalpy_above_the_lowest_of_these_kcal_per_mol": 0.0}
{"isomer": "C[P@@](CB(O)O)[C@@H]1CCC[C@@](O)(F)CC1", "enthalpy_above_the_lowest_of_these_kcal_per_mol": 1.5}

**C11H10O2 (±0.6 kcal/mol)**

{"isomer": "COc1cc2ccccc2cc1O", "enthalpy_above_the_lowest_of_these_kcal_per_mol": 0.0}
{"isomer": "C1=C([C@@H]2CO2)[C@@H]1Oc1ccccc1", "enthalpy_above_the_lowest_of_these_kcal_per_mol": 90.2}
{"isomer": "C=C/C=C(/C=C)C(=O)c1ccco1", "enthalpy_above_the_lowest_of_these_kcal_per_mol": 52.4}

**C15H16O2 (±0.3 kcal/mol)**

{"isomer": "c1ccc(O[C@@H]2CC[C@H](c3ccco3)C2)cc1", "enthalpy_above_the_lowest_of_these_kcal_per_mol": 0.4}
{"isomer": "c1ccc(O[C@@H]2CC[C@@H](c3ccco3)C2)cc1", "enthalpy_above_the_lowest_of_these_kcal_per_mol": 0.0}